**Calculated deprotonation enthalpies (isolated molecules, 298.15 K, ±2 kJ/mol)**

C#CC(N)C(=O)OCS(C)(=O)=O:

ion formed: atom, deprotonation enthalpy (kJ/mol)
- C#C[C-](N)C(=O)OCS(C)(=O)=O: C, 1415.1
- [C-]#CC(N)C(=O)OCS(C)(=O)=O: C, 1496.2
- C#CC(N)C(=O)O[CH-]S(C)(=O)=O: C, 1501.6
- C#CC(N)C(=O)OCS([CH2-])(=O)=O: C, 1502.7
- C#CC([NH-])C(=O)OCS(C)(=O)=O: N, 1528.1

C#CC(N)C(=O)OCSC:

- C#C[C-](N)C(=O)OCSC: C, 1454.6
- [C-]#CC(N)C(=O)OCSC: C, 1529.1
- C#CC([NH-])C(=O)OCSC: N, 1566.5

C#CC(N)C(=O)OC[N+](=O)[O-]:

- C#C[C-](N)C(=O)OC[N+](=O)[O-]: C, 1419.3
- C#CC(N)C(=O)O[CH-][N+](=O)[O-]: C, 1438.5
- [C-]#CC(N)C(=O)OC[N+](=O)[O-]: C, 1516.7
- C#CC([NH-])C(=O)OC[N+](=O)[O-]: N, 1549.6

C#CC(N)C(=O)OCc1ccccc1:

- C#C[C-](N)C(=O)OCc1ccccc1: C, 1465.6
- [C-]#CC(N)C(=O)OCc1ccccc1: C, 1548.5
- C#CC([NH-])C(=O)OCc1ccccc1: N, 1573.2

C#CCOC(=O)C(N)Br:

- C#CCOC(=O)[C-](N)Br: C, 1521.4
- [C-]#CCOC(=O)C(N)Br: C, 1536.9

C#CCOC(=O)C(N)C#N:

- C#CCOC(=O)[C-](N)C#N: C, 1415.7
- [C-]#CCOC(=O)C(N)C#N: C, 1523.3
- C#CCOC(=O)C([NH-])C#N: N, 1536.8

C#CCOC(=O)C(N)C(=O)O:

- C#CCOC(=O)C(N)C(=O)[O-]: O, 1387.3
- C#CCOC(=O)[C-](N)C(=O)O: C, 1425.3
- [C-]#CCOC(=O)C(N)C(=O)O: C, 1495.9

C#CCOC(=O)C(N)C(C)(C)C:

- C#CCOC(=O)[C-](N)C(C)(C)C: C, 1539.3
- [C-]#CCOC(=O)C(N)C(C)(C)C: C, 1543.2
- C#CCOC(=O)C([NH-])C(C)(C)C: N, 1597.6